Electron affinities of radicals, calculated (gas phase, 298.15 K, machine-learned potential, ±0.02 eV):

radical: anion | electron affinity (eV)
[N-]=[N+]=CC=C[CH]C(N)=O: [N-]=[N+]=CC=C[CH-]C(N)=O | 1.513
[N-]=[N+]=CC=CC[O]: [N-]=[N+]=CC=CC[O-] | 2.364
[N-]=[N+]=CC=CCC([NH])=O: [N-]=[N+]=CC=CCC([NH-])=O | 3.140